## Bond strengths of O=[N+]([O-])C1COC([N+](=O)[O-])C1 (computed, isolated molecules, 298.15 K, ±2 kJ/mol)

bond: radicals formed, bond dissociation enthalpy (kJ/mol)
C-H: O=[N+]([O-])C1[CH]C([N+](=O)[O-])OC1 + [H], 418.1
C-H: O=[N+]([O-])C1[CH]OC([N+](=O)[O-])C1 + [H], 403.9
C-H: O=[N+]([O-])[C]1COC([N+](=O)[O-])C1 + [H], 401.8
C-H: O=[N+]([O-])[C]1CC([N+](=O)[O-])CO1 + [H], 394.0
C-N: O=[N+]([O-])C1C[CH]OC1 + O=[N+][O-], 244.7
C-N: O=[N+][O-] + O=[N+]([O-])C1C[CH]CO1, 241.7